Computed reaction enthalpies from bond strengths (isolated molecules, 298.15 K, bond dissociation enthalpies in kcal/mol, ±0.5 kcal/mol)

CC(=O)OCC(C)C#N + CCl → CC(=O)OCC(C)(C)C#N + Cl
Broken: C-H in CC(=O)OCC(C)C#N 91.9, C-Cl in CCl 83.6
Formed: C-C in CC(=O)OCC(C)(C)C#N 81.8, H-Cl in Cl 103.0
ΔH = 175.5 - 184.8 = -9.3 kcal/mol